**Bond lengths and angles (calculated, isolated molecules, atoms numbered as in the SMILES, hydrogens last)**

**O=C[C@H]1CC[C@@H]([N+](=O)[O-])C1**

bond: length (Å)
O1=C2: 1.205
C2-C3: 1.515
C3-C4: 1.523
C4-C5: 1.531
C5-C6: 1.544
C6-N7: 1.500
N7=O8: 1.223
N7-O9: 1.220
C6-C10: 1.535
C10-C3: 1.533
C2-H11: 1.104
C3-H12: 1.093
C4-H13: 1.087
C4-H14: 1.090
C5-H15: 1.086
C5-H16: 1.090
C6-H17: 1.084
C10-H18: 1.089
C10-H19: 1.088

angle: value (degrees)
O1-C2-C3: 124.0
C2-C3-C4: 112.3
C2-C3-C10: 111.9
C4-C3-C10: 103.4
C3-C4-C5: 103.1
C4-C5-C6: 104.9
C5-C6-N7: 108.7
C5-C6-C10: 106.4
N7-C6-C10: 111.1
C6-N7-O8: 117.3
C6-N7-O9: 117.5
O8-N7-O9: 125.2
C6-C10-C3: 105.2

**O=C[C@H]1CC[C@@H](c2ccc(C(F)(F)F)cc2)C1**

bond: length (Å)
O1=C2: 1.208
C2-C3: 1.507
C3-C4: 1.544
C4-C5: 1.524
C5-C6: 1.537
C6-C7: 1.504
C7:C8: 1.392
C8:C9: 1.392
C9:C10: 1.387
C10-C11: 1.498
C11-F12: 1.337
C11-F13: 1.339
C11-F14: 1.342
C10:C15: 1.394
C15:C16: 1.385
C6-C17: 1.552
C17-C3: 1.535
C16:C7: 1.399
C2-H18: 1.106
C3-H19: 1.092
C4-H20: 1.091
C4-H21: 1.091
C5-H22: 1.089
C5-H23: 1.092
C6-H24: 1.092
C8-H25: 1.082
C9-H26: 1.080
C15-H27: 1.081
C16-H28: 1.083
C17-H29: 1.088
C17-H30: 1.088

angle: value (degrees)
O1-C2-C3: 125.2
C2-C3-C4: 107.2
C2-C3-C17: 113.0
C4-C3-C17: 105.0
C3-C4-C5: 102.5
C4-C5-C6: 103.4
C5-C6-C7: 113.8
C5-C6-C17: 104.4
C7-C6-C17: 114.4
C6-C7-C8: 120.9
C6-C7-C16: 120.5
C8-C7-C16: 118.6
C7-C8-C9: 121.1
C8-C9-C10: 119.5

**O=C[C@H]1CC[C@@H](c2cccs2)C1**

bond: length (Å)
O1=C2: 1.207
C2-C3: 1.508
C3-C4: 1.544
C4-C5: 1.523
C5-C6: 1.538
C6-C7: 1.497
C7:C8: 1.370
C8:C9: 1.422
C9:C10: 1.366
C10:S11: 1.711
C6-C12: 1.552
C12-C3: 1.534
S11:C7: 1.719
C2-H13: 1.106
C3-H14: 1.092
C4-H15: 1.091
C4-H16: 1.091
C5-H17: 1.092
C5-H18: 1.089
C6-H19: 1.093
C8-H20: 1.081
C9-H21: 1.079
C10-H22: 1.076
C12-H23: 1.088
C12-H24: 1.088

angle: value (degrees)
O1-C2-C3: 125.3
C2-C3-C4: 107.4
C2-C3-C12: 112.8
C4-C3-C12: 105.1
C3-C4-C5: 102.4
C4-C5-C6: 103.4
C5-C6-C7: 113.5
C5-C6-C12: 104.5
C7-C6-C12: 114.0
C6-C7-C8: 128.3
C6-C7-S11: 121.0
C8-C7-S11: 110.6
C7-C8-C9: 112.9
C8-C9-C10: 112.6